Effects of one substituent, calculated (isolated molecules, 298.15 K, ±0.5 kcal/mol)

Bond dissociation enthalpy

substituent	molecule	product	bond dissociation enthalpy (kcal/mol)
methyl	CC(=O)OC(C)CC(F)(F)F	CC(=O)OC(C)[CH]C(F)(F)F + [H]	103.3
H	CC(=O)OCCC(F)(F)F	CC(=O)OC[CH]C(F)(F)F + [H]	103.2
4-methoxyphenyl	COc1ccc(C(CC(F)(F)F)OC(C)=O)cc1	COc1ccc(C([CH]C(F)(F)F)OC(C)=O)cc1 + [H]	103.2
methoxycarbonyl	COC(=O)C(CC(F)(F)F)OC(C)=O	COC(=O)C([CH]C(F)(F)F)OC(C)=O + [H]	103.6
cyclopropyl	CC(=O)OC(CC(F)(F)F)C1CC1	CC(=O)OC([CH]C(F)(F)F)C1CC1 + [H]	103.9

substituent	molecule	product	bond dissociation enthalpy (kcal/mol)
fluoromethyl	CCCC(N)CF	CC[CH]C(N)CF + [H]	99.3
methoxymethyl	CCCC(N)COC	CC[CH]C(N)COC + [H]	99.4
hydroxy	CCCC(N)O	CC[CH]C(N)O + [H]	100.2
hydroxymethyl	CCCC(N)CO	CC[CH]C(N)CO + [H]	99.1
chloromethyl	CCCC(N)CCl	CC[CH]C(N)CCl + [H]	100.0

Proton affinity

substituent	molecule	product	proton affinity (kcal/mol)
methylthio	CSN1CCN(O)CC1	CSN1CC[NH+](O)CC1	215.9
cyano	N#CN1CCN(O)CC1	N#CN1CC[NH+](O)CC1	205.1
hydroxy	ON1CCN(O)CC1	ON1CC[NH+](O)CC1	215.7
chloro	ON1CCN(Cl)CC1	O[NH+]1CCN(Cl)CC1	210.8
aminomethyl	NCN1CCN(O)CC1	NCN1CC[NH+](O)CC1	220.9